# Computed reaction energies (gas phase, 298.15 K, ±3 kJ/mol)

reaction: type, ΔH (kJ/mol)
- COC(=O)c1cccc(C(C)C)c1 + nitric acid (O[N+](=O)[O-]) = COC(=O)c1cccc(C(C)C)c1[N+](=O)[O-] + water (O): nitration of the aromatic ring with nitric acid, -97
- COC(=O)c1cccc(C(C)C)c1 + methane (C) = propane (CCC) + COC(=O)c1cccc(C)c1: exchange of groups with methane, 16
- COC(=O)c1cccc(C(C)C)c1 + water (O) = CC(C)c1cccc(C(=O)O)c1 + methanol (CO): hydrolysis of the C(=O)-O bond, 20
- COC(=O)c1cccc(C(C)C)c1 + chlorine (ClCl) = COC(=O)c1cc(Cl)cc(C(C)C)c1 + hydrogen chloride (Cl): chlorination of the aromatic ring, -122
- COC(=O)c1cccc(C(C)C)c1 + chlorine (ClCl) = COC(=O)c1cccc(C(C)C)c1Cl + hydrogen chloride (Cl): chlorination of the aromatic ring, -98
- COC(=O)c1cccc(C(C)C)c1 + chlorine (ClCl) = COC(=O)c1cccc(C(C)CCl)c1 + hydrogen chloride (Cl): chlorination of a saturated carbon, -120
- COC(=O)c1cccc(C(C)C)c1 + chlorine (ClCl) = CC(C)c1cccc(C(=O)OCCl)c1 + hydrogen chloride (Cl): chlorination of a saturated carbon, -118
- COC(=O)c1cccc(C(C)C)c1 + nitric acid (O[N+](=O)[O-]) = COC(=O)c1cc(C(C)C)ccc1[N+](=O)[O-] + water (O): nitration of the aromatic ring with nitric acid, -102